Conformers, calculated (isolated molecules, atoms numbered as in the SMILES, hydrogens last, ±0.4 kJ/mol):

OCCCS[C@@H]1CC[C@H](F)C1

conformer  shape                                                                                      relative energy (kJ/mol)
1          H12-O1-C2-C3 63°; O1-C2-C3-C4 -78°; C2-C3-C4-S5 58°; C3-C4-S5-C6 63°; C4-S5-C6-C7 -180°    0.00
2          H12-O1-C2-C3 63°; O1-C2-C3-C4 -77°; C2-C3-C4-S5 58°; C3-C4-S5-C6 61°; C4-S5-C6-C7 177°     5.34
3          H12-O1-C2-C3 -67°; O1-C2-C3-C4 -56°; C2-C3-C4-S5 -61°; C3-C4-S5-C6 95°; C4-S5-C6-C7 -176°  5.76
4          H12-O1-C2-C3 -173°; O1-C2-C3-C4 63°; C2-C3-C4-S5 67°; C3-C4-S5-C6 71°; C4-S5-C6-C7 -180°   6.22
5          H12-O1-C2-C3 -179°; O1-C2-C3-C4 65°; C2-C3-C4-S5 -178°; C3-C4-S5-C6 71°; C4-S5-C6-C7 179°  6.89

O=C(O)[C@@H]1C=C(B(O)O)C1

conformer  shape                                                                                     relative energy (kJ/mol)
1          O1-C2-O3-H11 1°; O1-C2-C4-C5 1°; C5-C6-B7-O8 -4°; C6-B7-O8-H14 -1°; C6-B7-O9-H15 179°     0.00
2          O1-C2-O3-H11 -1°; O1-C2-C4-C5 -151°; C5-C6-B7-O8 -2°; C6-B7-O8-H14 0°; C6-B7-O9-H15 180°  2.09
3          O1-C2-O3-H11 0°; O1-C2-C4-C5 -2°; C5-C6-B7-O8 0°; C6-B7-O8-H14 -180°; C6-B7-O9-H15 0°     2.79

CC(=O)NCNC(=O)[C@@H](N)Br

conformer  shape                                                                                     relative energy (kJ/mol)
1          C1-C2-N4-C5 -172°; C2-N4-C5-N6 69°; N4-C5-N6-C7 73°; C5-N6-C7-O8 3°; N6-C7-C9-N10 152°    0.00
2          C1-C2-N4-C5 174°; C2-N4-C5-N6 -70°; N4-C5-N6-C7 -71°; C5-N6-C7-O8 -6°; N6-C7-C9-N10 1°    7.98
3          C1-C2-N4-C5 -172°; C2-N4-C5-N6 70°; N4-C5-N6-C7 68°; C5-N6-C7-O8 6°; N6-C7-C9-N10 20°     8.52
4          C1-C2-N4-C5 -170°; C2-N4-C5-N6 67°; N4-C5-N6-C7 68°; C5-N6-C7-O8 8°; N6-C7-C9-N10 19°     8.74
5          C1-C2-N4-C5 174°; C2-N4-C5-N6 -72°; N4-C5-N6-C7 -68°; C5-N6-C7-O8 -2°; N6-C7-C9-N10 -28°  18.53

CC(C)(C)[C@@H]1CNCN1/C=N/C1CCCC1

conformer  shape                                                        relative energy (kJ/mol)
1          C1-C2-C5-C6 -68°; C8-N9-C10-N11 -17°; C10-N11-C12-C13 -124°  0.00
2          C1-C2-C5-C6 53°; C8-N9-C10-N11 -17°; C10-N11-C12-C13 -124°   0.23
3          C1-C2-C5-C6 51°; C8-N9-C10-N11 154°; C10-N11-C12-C13 -120°   1.80
4          C1-C2-C5-C6 175°; C8-N9-C10-N11 -15°; C10-N11-C12-C13 121°   7.04
5          C1-C2-C5-C6 173°; C8-N9-C10-N11 -15°; C10-N11-C12-C13 116°   9.23

CC(C)(C)[C@@H]1CNCN1/C=N\C1CCCC1

conformer  shape                                                        relative energy (kJ/mol)
1          C1-C2-C5-C6 -58°; C8-N9-C10-N11 -50°; C10-N11-C12-C13 -133°  0.00
2          C1-C2-C5-C6 64°; C8-N9-C10-N11 -49°; C10-N11-C12-C13 -59°    8.15
3          C1-C2-C5-C6 -58°; C8-N9-C10-N11 -51°; C10-N11-C12-C13 -69°   8.39
4          C1-C2-C5-C6 -58°; C8-N9-C10-N11 -49°; C10-N11-C12-C13 -60°   8.42
5          C1-C2-C5-C6 54°; C8-N9-C10-N11 -50°; C10-N11-C12-C13 -143°   13.05

NC[C@@H](F)CC=O

conformer  shape                                                                    relative energy (kJ/mol)
1          H8-N1-C2-C3 70°; N1-C2-C3-F4 -64°; C2-C3-C5-C6 73°; C3-C5-C6-O7 1°       0.00
2          H8-N1-C2-C3 65°; N1-C2-C3-F4 59°; C2-C3-C5-C6 75°; C3-C5-C6-O7 1°        3.40
3          H8-N1-C2-C3 176°; N1-C2-C3-F4 62°; C2-C3-C5-C6 74°; C3-C5-C6-O7 0°       4.81
4          H8-N1-C2-C3 -159°; N1-C2-C3-F4 -175°; C2-C3-C5-C6 -52°; C3-C5-C6-O7 91°  5.67
5          H8-N1-C2-C3 -55°; N1-C2-C3-F4 58°; C2-C3-C5-C6 169°; C3-C5-C6-O7 -18°    6.59